**Bond dissociation enthalpy by substituent (calculated, isolated molecules, 298.15 K, machine-learned potential, ±3 kJ/mol)**

| substituent | molecule | product | bond dissociation enthalpy (kJ/mol) |
| --- | --- | --- | --- |
| difluoromethyl | CC(=O)OC(=O)CCC(=O)C(F)F | [CH2]C(=O)OC(C)=O + [CH2]C(=O)C(F)F | 337 |
| H | CC(=O)OC(=O)CCC=O | [CH2]C(=O)OC(C)=O + [CH2]C=O | 336 |
| carboxy | CC(=O)OC(=O)CCC(=O)C(=O)O | [CH2]C(=O)OC(C)=O + [CH2]C(=O)C(=O)O | 330 |
| 4-cyanophenyl | CC(=O)OC(=O)CCC(=O)c1ccc(C#N)cc1 | [CH2]C(=O)OC(C)=O + [CH2]C(=O)c1ccc(C#N)cc1 | 343 |
| acetamido | CC(=O)NC(=O)CCC(=O)OC(C)=O | [CH2]C(=O)NC(C)=O + [CH2]C(=O)OC(C)=O | 350 |
| carboxymethyl | CC(=O)OC(=O)CCC(=O)CC(=O)O | [CH2]C(=O)OC(C)=O + [CH2]C(=O)CC(=O)O | 341 |

| substituent | molecule | product | bond dissociation enthalpy (kJ/mol) |
| --- | --- | --- | --- |
| 4-aminophenyl | C[Si](C)(C)C(=O)CC(=O)c1ccc(N)cc1 | [CH2]C(=O)[Si](C)(C)C + Nc1ccc([C]=O)cc1 | 326 |
| methyl | CC(=O)CC(=O)[Si](C)(C)C | C[C]=O + [CH2]C(=O)[Si](C)(C)C | 321 |
| amino | C[Si](C)(C)C(=O)CC(N)=O | [CH2]C(=O)[Si](C)(C)C + N[C]=O | 340 |
| H | C[Si](C)(C)C(=O)CC=O | [CH2]C(=O)[Si](C)(C)C + [CH]=O | 316 |
| fluoro | C[Si](C)(C)C(=O)CC(=O)F | [CH2]C(=O)[Si](C)(C)C + O=[C]F | 368 |
| allyl | C=CCC(=O)CC(=O)[Si](C)(C)C | C=CC[C]=O + [CH2]C(=O)[Si](C)(C)C | 323 |

| substituent | molecule | product | bond dissociation enthalpy (kJ/mol) |
| --- | --- | --- | --- |
| acetamido | CC(=O)Nc1cccc(NC(=O)CC=O)c1 | CC(=O)Nc1cc[c]c(NC(=O)CC=O)c1 + [H] | 478 |
| phenyl | O=CCC(=O)Nc1cccc(-c2ccccc2)c1 | O=CCC(=O)Nc1[c]ccc(-c2ccccc2)c1 + [H] | 476 |
| dimethylamino | CN(C)c1cccc(NC(=O)CC=O)c1 | CN(C)c1cc[c]c(NC(=O)CC=O)c1 + [H] | 479 |
| mercapto | O=CCC(=O)Nc1cccc(S)c1 | O=CCC(=O)Nc1[c]ccc(S)c1 + [H] | 478 |
| chloro | O=CCC(=O)Nc1cccc(Cl)c1 | O=CCC(=O)Nc1[c]ccc(Cl)c1 + [H] | 477 |
| acetoxy | CC(=O)Oc1cccc(NC(=O)CC=O)c1 | CC(=O)Oc1cc[c]c(NC(=O)CC=O)c1 + [H] | 478 |
| hydroxymethyl | O=CCC(=O)Nc1cccc(CO)c1 | O=CCC(=O)Nc1[c]ccc(CO)c1 + [H] | 476 |
| acetyl | CC(=O)c1cccc(NC(=O)CC=O)c1 | CC(=O)c1cc[c]c(NC(=O)CC=O)c1 + [H] | 475 |
| cyclopropyl | O=CCC(=O)Nc1cccc(C2CC2)c1 | O=CCC(=O)Nc1[c]ccc(C2CC2)c1 + [H] | 476 |
| cyano | N#Cc1cccc(NC(=O)CC=O)c1 | N#Cc1cc[c]c(NC(=O)CC=O)c1 + [H] | 475 |
| isopropyl | CC(C)c1cccc(NC(=O)CC=O)c1 | CC(C)c1cc[c]c(NC(=O)CC=O)c1 + [H] | 476 |
| carbamoyl | NC(=O)c1cccc(NC(=O)CC=O)c1 | NC(=O)c1cc[c]c(NC(=O)CC=O)c1 + [H] | 476 |